Bond dissociation enthalpies (calculated, gas phase, 298.15 K, from a machine-learned potential, ±1.9 kJ/mol):

OB(O)c1ccnnc1

| bond | radicals formed | bond dissociation enthalpy (kJ/mol) |
| --- | --- | --- |
| C-H | OB(O)c1[c]nncc1 + [H] | 438.7 |
| C-H | OB(O)c1c[c]nnc1 + [H] | 450.1 |
| C-H | OB(O)c1[c]cnnc1 + [H] | 465.4 |
| O-H | [O]B(O)c1ccnnc1 + [H] | 478.1 |
| C-B | O[B]O + [c]1ccnnc1 | 478.6 |
| B-O | [OH] + O[B]c1ccnnc1 | 617.5 |

OB(O)c1ccns1

| bond | radicals formed | bond dissociation enthalpy (kJ/mol) |
| --- | --- | --- |
| C-H | OB(O)c1c[c]ns1 + [H] | 464.8 |
| C-H | OB(O)c1[c]cns1 + [H] | 472.7 |
| O-H | [O]B(O)c1ccns1 + [H] | 477.6 |
| C-B | O[B]O + [c]1ccns1 | 513.1 |
| B-O | [OH] + O[B]c1ccns1 | 615.1 |

OB(O)c1ccsc1

| bond | radicals formed | bond dissociation enthalpy (kJ/mol) |
| --- | --- | --- |
| O-H | [O]B(O)c1ccsc1 + [H] | 473.7 |
| C-H | OB(O)c1[c]csc1 + [H] | 483.4 |
| C-H | OB(O)c1c[c]sc1 + [H] | 484.3 |
| C-H | OB(O)c1[c]scc1 + [H] | 491.9 |
| C-B | O[B]O + [c]1ccsc1 | 501.7 |
| B-O | [OH] + O[B]c1ccsc1 | 612.6 |

OB(O)c1cn[nH]c1

| bond | radicals formed | bond dissociation enthalpy (kJ/mol) |
| --- | --- | --- |
| N-H | OB(O)C1=C[N]N=C1 + [H] | 457.2 |
| O-H | [O]B(O)c1cn[nH]c1 + [H] | 474.4 |
| C-H | OB(O)c1[c]n[nH]c1 + [H] | 491.4 |
| C-H | OB(O)c1[c][nH]nc1 + [H] | 500.0 |
| C-B | O[B]O + [c]1cn[nH]c1 | 528.4 |
| B-O | [OH] + O[B]c1cn[nH]c1 | 610.5 |

OB(O)c1cn[nH]n1

| bond | radicals formed | bond dissociation enthalpy (kJ/mol) |
| --- | --- | --- |
| N-H | OB(O)C1=N[N]N=C1 + [H] | 470.6 |
| O-H | [O]B(O)c1cn[nH]n1 + [H] | 474.5 |
| C-H | OB(O)c1[c]n[nH]n1 + [H] | 501.3 |
| C-B | O[B]O + [c]1cn[nH]n1 | 515.4 |
| B-O | [OH] + O[B]c1cn[nH]n1 | 613.3 |

OB(O)c1cnncn1

| bond | radicals formed | bond dissociation enthalpy (kJ/mol) |
| --- | --- | --- |
| C-H | OB(O)c1cnn[c]n1 + [H] | 432.8 |
| C-B | O[B]O + [c]1cnncn1 | 442.2 |
| C-H | OB(O)c1[c]nncn1 + [H] | 456.9 |
| O-H | [O]B(O)c1cnncn1 + [H] | 478.5 |
| B-O | [OH] + O[B]c1cnncn1 | 619.8 |